Bonds broken and formed (computed, gas phase, 298.15 K, bond dissociation enthalpies in kJ/mol, ±2 kJ/mol):

CC(C)N1CCOC(Cc2ccccc2)C1 + CCl -> C + CC(CCl)N1CCOC(Cc2ccccc2)C1: ΔH -11.4 kJ/mol
  broken: H-C in CC(C)N1CCOC(Cc2ccccc2)C1 424.2, C-Cl in CCl 349.7
  formed: H-C in C 438.0, C-Cl in CC(CCl)N1CCOC(Cc2ccccc2)C1 347.3

C#CCNCC(C)(C)C + F -> C#CF + CNCC(C)(C)C: ΔH 129.4 kJ/mol
  broken: C-C in C#CCNCC(C)(C)C 487.6, F-H in F 570.3
  formed: C-F in C#CF 542.4, C-H in CNCC(C)(C)C 386.1